# Reaction enthalpies from bond strengths, calculated (gas phase, 298.15 K, bond dissociation enthalpies in kJ/mol, ±2 kJ/mol)

COC=CCC(=O)O + chloromethane (CCl) → COC=CCC(=O)OC + hydrogen chloride (Cl); broken O-H in COC=CCC(=O)O 457, C-Cl in chloromethane (CCl) 350; formed O-C in COC=CCC(=O)OC 365, H-Cl in hydrogen chloride (Cl) 431; ΔH 807 - 796 = 11 kJ/mol

COC=CCN + water (O) → COC=CO + methylamine (CN); broken C-C in COC=CCN 395, O-H in water (O) 496; formed C-O in COC=CO 451, C-H in methylamine (CN) 388; ΔH 891 - 839 = 52 kJ/mol